**Calculated conformers of C=C[C@@H](N/C=C\C(N)=O)C(C)C (isolated molecules, atoms numbered as in the SMILES, hydrogens last, ±0.1 kcal/mol)**

conformer: shape, energy above the lowest (kcal/mol)
1: C1-C2-C3-N4 2°; C2-C3-N4-C5 -98°; C3-N4-C5-C6 169°; C5-C6-C7-N8 -178°; C6-C7-N8-H20 -18°; hydrogen bond N4-H···O9 1.90 Å, 0.00
2: C1-C2-C3-N4 4°; C2-C3-N4-C5 -145°; C3-N4-C5-C6 -167°; C5-C6-C7-N8 178°; C6-C7-N8-H20 169°; hydrogen bond N4-H···O9 1.90 Å, 1.16
3: C1-C2-C3-N4 124°; C2-C3-N4-C5 -56°; C3-N4-C5-C6 -171°; C5-C6-C7-N8 179°; C6-C7-N8-H20 168°; hydrogen bond N4-H···O9 1.91 Å, 1.17
4: C1-C2-C3-N4 130°; C2-C3-N4-C5 -153°; C3-N4-C5-C6 -166°; C5-C6-C7-N8 178°; C6-C7-N8-H20 169°; hydrogen bond N4-H···O9 1.90 Å, 1.73
5: C1-C2-C3-N4 -139°; C2-C3-N4-C5 -136°; C3-N4-C5-C6 -169°; C5-C6-C7-N8 178°; C6-C7-N8-H20 17°; hydrogen bond N4-H···O9 1.91 Å, 1.85